## Computed electron affinities of radicals (gas phase, 298.15 K, ±2 kJ/mol)

radical: anion | electron affinity (kJ/mol)
FC(F)(F)C1=C[N]N=C1: FC(F)(F)c1cn[n-]c1 | 359.1
FC(F)(F)C1=N[N]C(Cl)=C1N=Cc1cccc2nsnc12: FC(F)(F)c1n[n-]c(Cl)c1N=Cc1cccc2nsnc12 | 372.2
FC(F)(F)c1nccc2ncc3c(c12)=C[N]N=3: FC(F)(F)c1nccc2ncc3n[n-]cc3c12 | 380.2
FC(F)(F)C1=N[N]C=N1: FC(F)(F)c1nc[n-]n1 | 401.4